Electron affinities of radicals, calculated (gas phase, 298.15 K, ±0.5 kcal/mol)

{"radical": "CC([NH])CC1CC1", "anion": "CC([NH-])CC1CC1", "electron_affinity_kcal_per_mol": 21.0}
{"radical": "[NH]CCNCF", "anion": "[NH-]CCNCF", "electron_affinity_kcal_per_mol": 24.9}
{"radical": "[NH]C1CCC(C=NO)C1", "anion": "[NH-]C1CCC(C=NO)C1", "electron_affinity_kcal_per_mol": 26.5}
{"radical": "NC1CCC(C=N[O])C1", "anion": "NC1CCC(C=N[O-])C1", "electron_affinity_kcal_per_mol": 35.9}
{"radical": "CNC(=O)[C](C)S", "anion": "CNC(=O)[C-](C)S", "electron_affinity_kcal_per_mol": 36.3}
{"radical": "[NH]C=N", "anion": "N=C[NH-]", "electron_affinity_kcal_per_mol": 47.2}
{"radical": "[CH2]C(=O)OCC=NCO", "anion": "[CH2-]C(=O)OCC=NCO", "electron_affinity_kcal_per_mol": 48.1}
{"radical": "C=Cc1cc([NH])on1", "anion": "C=Cc1cc([NH-])on1", "electron_affinity_kcal_per_mol": 50.0}
{"radical": "[CH2]S(=O)CC(N)N=O", "anion": "[CH2-]S(=O)CC(N)N=O", "electron_affinity_kcal_per_mol": 50.0}
{"radical": "CS(=O)CC([NH])N=O", "anion": "CS(=O)CC([NH-])N=O", "electron_affinity_kcal_per_mol": 52.7}
{"radical": "CC(=O)OCC=NC[O]", "anion": "CC(=O)OCC=NC[O-]", "electron_affinity_kcal_per_mol": 56.9}
{"radical": "CNC(=O)C(C)[S]", "anion": "CNC(=O)C(C)[S-]", "electron_affinity_kcal_per_mol": 61.0}
{"radical": "[O]N=Cn1cc(F)nn1", "anion": "[O-]N=Cn1cc(F)nn1", "electron_affinity_kcal_per_mol": 62.8}
{"radical": "CN(C)CC=CC([NH])=O", "anion": "CN(C)CC=CC([NH-])=O", "electron_affinity_kcal_per_mol": 67.5}
{"radical": "C[N]C(=O)C(C)S", "anion": "C[N-]C(=O)C(C)S", "electron_affinity_kcal_per_mol": 68.9}
{"radical": "[O]c1nncn1CCO", "anion": "[O-]c1nncn1CCO", "electron_affinity_kcal_per_mol": 69.2}